Computed tautomers (isolated molecules, 298.15 K, machine-learned potential, ±0.3 kcal/mol)

tautomer A,tautomer B,ΔH (A to B) (kcal/mol),ΔG (A to B) (kcal/mol)
CSC(=O)CCCO,CSC(O)=CCCO,17.4,17.3
CSC(=O)CCF,CSC(O)=CCF,19.0,19.1
CSC(=O)CCN,CSC(O)=CCN,16.0,16.4